## Computed reaction enthalpies from bond strengths (isolated molecules, 298.15 K, bond dissociation enthalpies in kcal/mol, from a machine-learned potential, ±0.5 kcal/mol)

NC(=O)C1CC(CO)OC1=O + OO -> NC(=O)C1CC(O)OC1=O + OCO: ΔH -61.8 kcal/mol
  broken: C-C in NC(=O)C1CC(CO)OC1=O 89.2, O-O in OO 50.1
  formed: C-O in NC(=O)C1CC(O)OC1=O 102.4, C-O in OCO 98.7

CN(C)c1nc[nH]n1 + CCl -> C + CN(C)c1n[nH]c(Cl)n1: ΔH -2.8 kcal/mol
  broken: H-C in CN(C)c1nc[nH]n1 117.8, C-Cl in CCl 83.6
  formed: H-C in C 104.7, C-Cl in CN(C)c1n[nH]c(Cl)n1 99.5

C#Cc1cccnc1C=O + ClCl -> Cl + C#Cc1cc(Cl)cnc1C=O: ΔH -27.9 kcal/mol
  broken: H-C in C#Cc1cccnc1C=O 113.6, Cl-Cl in ClCl 57.8
  formed: H-Cl in Cl 103.0, C-Cl in C#Cc1cc(Cl)cnc1C=O 96.3